Electron affinities of radicals (computed, gas phase, 298.15 K, machine-learned potential, ±0.4 kcal/mol)

radical,anion,electron affinity (kcal/mol)
[NH]N=CBr,[NH-]N=CBr,44.6